Distorted molecules, calculated positions (Å) and forces (eV/Å, ±0.009). Atoms in the order of the SMILES, hydrogens last

# CC(=O)OC/N=C\c1ccncc1

Energy above the relaxed shape: 0.28 eV

atom x y z Fx Fy Fz
C1 -1.75 2.51 2.96 -0.04 0.00 0.00
C2 -1.11 1.68 1.89 -0.02 -0.01 -0.07
O3 -1.55 1.51 0.78 0.02 0.01 0.05
O4 0.03 1.12 2.33 0.01 -0.07 -0.01
C5 0.66 0.24 1.40 -0.08 -0.21 -0.32
N6 -0.04 -1.03 1.41 -0.61 -1.83 -1.11
C7 -0.18 -1.78 0.35 2.78 6.15 0.33
C8 0.34 -1.35 -1.02 -0.51 -0.91 0.56
C9 1.29 -2.15 -1.66 0.05 0.04 -0.04
C10 1.70 -1.81 -2.94 0.04 0.05 0.01
N11 1.23 -0.76 -3.62 -0.02 -0.03 -0.01
C12 0.30 -0.01 -3.00 0.08 0.00 0.04
C13 -0.17 -0.26 -1.72 -0.03 -0.01 0.15
H14 -2.11 1.86 3.74 0.00 0.00 0.00
H15 -1.01 3.18 3.39 0.01 0.01 0.01
H16 -2.57 3.08 2.53 0.02 -0.01 0.01
H17 0.70 0.72 0.42 0.02 0.02 -0.01
H18 1.66 0.08 1.79 -0.01 -0.03 0.00
H19 -0.62 -2.68 0.43 -1.63 -3.17 0.46
H20 1.70 -3.02 -1.17 -0.02 0.00 -0.02
H21 2.45 -2.40 -3.45 0.01 -0.01 -0.02
H22 -0.08 0.83 -3.57 -0.01 0.01 -0.01
H23 -0.91 0.38 -1.27 -0.03 0.00 -0.01

# C=CC[C@@H](CC(=C)C)N=O

Energy above the relaxed shape: 1.85 eV

atom x y z Fx Fy Fz
C1 3.08 -0.61 1.36 0.59 -1.31 0.99
C2 2.58 -0.24 0.20 -0.09 -0.65 -1.82
C3 1.84 1.03 -0.08 -0.83 -2.59 -2.95
C4 0.33 0.68 -0.60 2.71 -1.33 0.05
C5 -0.45 0.12 0.57 -1.11 -4.04 -2.44
C6 -1.83 -0.37 0.16 -5.26 2.20 -0.42
C7 -3.06 0.26 0.62 13.01 2.22 3.28
C8 -1.98 -1.39 -0.97 0.89 -0.73 2.29
N9 -0.25 1.89 -1.00 -0.92 2.31 0.13
O10 -0.57 2.00 -2.17 0.24 -0.50 0.01
H11 3.62 -1.57 1.51 -0.46 0.92 -0.26
H12 2.90 -0.03 2.23 0.06 0.41 0.64
H13 2.76 -0.92 -0.65 -0.21 0.53 0.30
H14 2.41 1.54 -0.87 -0.37 0.33 0.06
H15 1.78 1.56 0.78 -0.26 2.04 2.47
H16 0.41 0.01 -1.48 -0.03 -0.03 0.46
H17 -0.55 0.78 1.31 -0.11 2.45 2.70
H18 0.00 -0.83 0.94 0.54 0.80 -0.09
H19 -3.91 0.06 0.30 -7.76 -2.08 -2.93
H20 -2.89 1.15 1.35 -0.67 -1.73 -1.21
H21 -1.42 -2.28 -0.61 -0.12 0.06 -0.47
H22 -2.98 -1.73 -1.18 -0.35 0.29 0.20
H23 -1.53 -1.08 -1.87 0.52 0.46 -0.97

# CC(=O)[C@@H]1OCOO1

Energy above the relaxed shape: 0.78 eV

atom x y z Fx Fy Fz
C1 1.56 0.95 -0.45 -0.61 -0.58 -0.10
C2 0.47 1.24 0.58 0.67 1.31 0.12
O3 0.55 2.27 1.24 -0.68 -1.14 -0.19
C4 -0.78 0.29 0.74 3.25 -0.54 1.31
O5 -0.34 -1.06 0.82 1.34 0.62 2.34
C6 -0.87 -1.72 -0.25 -0.05 -2.73 0.95
O7 -1.14 -0.74 -1.12 1.31 -0.04 -4.57
O8 -1.55 0.31 -0.34 -3.36 1.94 -1.07
H9 2.02 0.00 -0.11 0.11 0.69 -0.39
H10 2.26 1.82 -0.50 -0.55 -0.91 0.22
H11 1.10 0.76 -1.44 0.31 0.09 0.57
H12 -1.34 0.58 1.61 -0.36 0.28 0.51
H13 -1.83 -2.16 0.00 -0.47 -0.63 0.51
H14 -0.16 -2.55 -0.57 -0.90 1.64 -0.22

# N/C=C/[C@@H](C=O)c1ccc(N)cc1

Energy above the relaxed shape: 1.38 eV

atom x y z Fx Fy Fz
N1 -2.66 0.16 -2.78 -0.81 -1.64 -0.23
C2 -1.79 0.21 -1.66 -6.06 0.54 4.20
C3 -2.35 0.37 -0.34 1.05 -1.18 -4.75
C4 -1.51 0.57 0.83 0.21 0.15 2.28
C5 -1.97 -0.25 2.08 0.28 0.80 -2.29
O6 -2.86 -1.03 2.07 -1.38 -1.00 0.00
C7 -0.04 0.28 0.66 -0.55 -0.07 -0.14
C8 0.84 1.30 0.63 2.12 3.13 -0.34
C9 2.25 1.10 0.40 -1.80 -1.24 -0.89
C10 2.68 -0.21 0.09 0.22 1.91 1.63
N11 4.06 -0.46 0.05 -0.53 0.64 0.01
C12 1.74 -1.24 0.20 3.65 0.78 -0.43
C13 0.49 -1.00 0.49 -5.76 -2.08 0.29
H14 -2.28 -0.50 -3.48 -0.23 0.62 0.30
H15 -3.66 -0.18 -2.59 2.29 0.89 0.05
H16 -0.79 0.25 -1.81 2.72 0.12 -0.68
H17 -3.43 0.21 -0.22 0.56 0.27 0.05
H18 -1.57 1.63 1.17 0.02 -0.47 -0.07
H19 -1.37 -0.14 2.94 1.10 0.48 1.45
H20 0.51 2.39 0.72 0.36 -1.80 0.01
H21 2.87 1.97 0.27 0.44 0.20 0.21
H22 4.33 -1.28 -0.43 0.16 -1.11 -0.54
H23 4.58 0.31 -0.33 0.17 0.29 0.02
H24 2.17 -2.18 0.21 0.23 -1.97 -0.31
H25 -0.27 -1.89 0.50 1.56 1.71 0.17

# O=C(CCl)/N=C/[C@@H]1CO1

Energy above the relaxed shape: 7.30 eV

atom x y z Fx Fy Fz
O1 -1.36 1.42 1.69 5.55 0.03 -2.04
C2 -0.14 1.41 1.16 -5.14 0.93 5.81
C3 1.07 2.10 1.85 -0.35 -1.57 -6.76
Cl4 2.54 1.08 1.82 -0.57 0.44 0.05
N5 0.05 1.01 -0.09 -0.90 -8.49 -2.19
C6 -0.22 -0.47 -0.12 -0.42 6.14 1.16
C7 -0.40 -1.14 -1.31 7.28 2.55 -9.62
C8 -0.95 -2.14 -2.14 0.40 -0.88 12.56
O9 0.36 -2.52 -1.59 -2.98 0.83 -0.27
H10 1.09 2.85 1.00 1.08 -0.10 1.55
H11 0.88 2.47 2.74 -0.87 1.63 4.12
H12 -0.42 -1.19 0.64 0.28 0.67 1.92
H13 0.38 -0.61 -2.21 -2.04 0.01 2.76
H14 -1.47 -2.47 -2.86 -2.90 -1.35 -6.42
H15 -1.86 -2.38 -1.11 1.57 -0.84 -2.62

# FC[C@@H]1CCC=C[C@H]1c1ccc(Cl)cc1

Energy above the relaxed shape: 2.39 eV

atom x y z Fx Fy Fz
F1 -0.59 2.85 0.85 -0.04 0.63 1.63
C2 -0.74 2.20 -0.30 3.37 -2.60 -1.41
C3 -1.15 0.67 -0.09 -1.37 4.57 1.56
C4 -2.56 0.65 0.59 0.99 1.48 -2.65
C5 -3.08 -0.71 0.61 -1.85 -1.53 2.78
C6 -2.08 -1.69 1.17 2.35 2.23 -1.07
C7 -0.77 -1.34 1.21 -0.35 -1.45 -0.13
C8 -0.15 -0.03 0.70 -2.68 -0.10 5.37
C9 1.05 -0.23 0.08 9.65 -0.31 -5.49
C10 1.27 -1.12 -1.04 -1.90 -0.34 1.47
C11 2.44 -1.30 -1.73 2.92 2.31 0.67
C12 3.61 -0.46 -1.41 -2.32 -1.19 -0.20
Cl13 5.06 -0.66 -2.33 -0.19 0.05 0.20
C14 3.53 0.49 -0.38 -1.26 -2.78 -2.30
C15 2.36 0.61 0.28 -6.03 -0.69 2.61
H16 0.33 2.26 -0.86 -2.54 -0.22 0.92
H17 -1.49 2.67 -0.86 -1.09 0.80 -1.07
H18 -1.22 0.31 -1.05 -0.22 -1.27 -2.41
H19 -3.17 1.38 -0.01 0.17 -0.84 0.64
H20 -2.49 1.02 1.56 0.25 0.71 1.49
H21 -3.45 -1.04 -0.32 -0.37 -0.44 -1.31
H22 -3.97 -0.77 1.32 0.71 0.22 -0.95
H23 -2.38 -2.65 1.45 -0.43 -1.17 0.45
H24 -0.01 -2.09 1.51 -0.51 0.39 0.13
H25 0.09 0.54 1.66 -0.61 -0.32 -1.12
H26 0.44 -1.81 -1.31 0.50 0.59 0.14
H27 2.58 -1.97 -2.55 -0.29 -0.35 -0.13
H28 4.35 1.04 -0.16 2.37 1.84 0.79
H29 2.18 1.31 1.11 0.75 -0.20 -0.61

# COCC[C@@H](S)CC=O

Energy above the relaxed shape: 1.97 eV

atom x y z Fx Fy Fz
C1 -2.68 0.17 0.02 0.00 0.05 0.01
O2 -1.38 0.20 0.56 0.01 0.01 0.00
C3 -0.60 1.22 -0.05 0.08 -0.32 -0.08
C4 0.82 1.13 0.47 -1.03 1.02 2.46
C5 1.60 -0.08 0.24 1.62 0.86 -9.67
S6 3.30 -0.08 0.63 1.22 -0.30 1.35
C7 1.00 -1.41 0.23 -0.61 -1.20 2.31
C8 -0.14 -1.76 -0.68 -0.04 0.54 -0.44
O9 -0.27 -1.35 -1.81 -0.01 -0.11 0.17
H10 -3.19 1.13 0.17 0.01 -0.03 0.00
H11 -2.66 -0.06 -1.05 0.00 -0.01 -0.03
H12 -3.23 -0.60 0.55 -0.01 -0.01 0.01
H13 -1.03 2.20 0.21 0.10 0.00 0.02
H14 -0.63 1.10 -1.14 0.05 -0.02 0.00
H15 1.34 2.05 0.21 0.20 -0.31 -0.08
H16 0.80 1.07 1.56 -0.67 1.03 0.61
H17 1.71 0.04 -1.16 -0.25 -0.29 3.13
H18 3.65 1.16 0.25 -0.31 -0.01 -0.09
H19 1.75 -2.20 0.10 0.06 0.19 0.03
H20 0.67 -1.45 1.27 -0.55 -1.09 0.26
H21 -0.86 -2.50 -0.27 0.12 -0.01 0.04

# C=C/C=C\C=C\C(=O)O

Energy above the relaxed shape: 1.80 eV

atom x y z Fx Fy Fz
C1 -0.74 -1.97 -3.03 -4.29 1.97 -0.83
C2 -0.52 -1.15 -1.98 -0.70 -0.80 0.14
C3 0.64 -1.27 -1.18 4.06 0.69 1.83
C4 1.11 -0.56 -0.01 -3.88 -1.67 -3.08
C5 0.23 0.34 0.71 4.06 -0.34 0.84
C6 0.64 1.03 1.81 -0.27 -0.99 -1.07
C7 -0.27 2.02 2.34 -5.52 3.04 -0.09
O8 -1.53 2.40 2.00 6.38 -2.59 1.11
O9 0.28 2.70 3.37 -1.54 1.26 0.87
H10 -1.80 -1.93 -3.60 2.68 -0.03 1.47
H11 -0.03 -2.57 -3.49 1.47 -1.22 -0.44
H12 -1.29 -0.52 -1.59 -0.49 0.27 -0.21
H13 1.43 -1.97 -1.61 -1.08 0.78 0.57
H14 2.02 -0.94 0.33 1.29 0.04 0.87
H15 -0.64 0.60 0.27 -2.88 0.58 -1.12
H16 1.66 0.82 2.18 -0.97 0.62 0.23
H17 -0.45 3.34 3.72 1.68 -1.61 -1.09